Distorted molecules: calculated positions (Å) and forces (kcal/mol/Å, ±0.2); atoms in the order of the SMILES, hydrogens last

C[S@](=O)C1=C[C@@H]1c1ccc(C#N)cc1:

Energy above the relaxed shape: 8.9 kcal/mol

23
positions, forces
C 2.410 -1.603 -0.036 -0.4 -0.6 -0.7
S 3.445 -0.242 -0.602 0.2 0.2 0.1
O 4.463 0.004 0.434 -0.1 0.0 0.0
C 2.185 0.965 -0.455 -0.5 0.9 0.4
C 1.787 2.117 -0.016 0.1 -1.3 -0.8
C 0.820 1.410 -0.932 0.5 0.0 0.3
C -0.408 0.745 -0.414 -0.4 0.0 -0.5
C -1.447 0.440 -1.295 2.0 0.4 2.8
C -2.597 -0.192 -0.848 111.1 32.3 96.0
C -2.722 -0.528 0.500 3.3 1.3 1.0
C -3.906 -1.183 0.970 -2.4 -1.1 0.5
N -4.865 -1.713 1.349 1.7 0.9 -0.6
C -1.691 -0.224 1.393 -0.7 -0.4 0.1
C -0.546 0.407 0.934 0.7 0.3 -0.3
H 1.540 -1.688 -0.686 0.3 0.2 0.3
H 2.117 -1.412 0.992 0.0 0.1 0.4
H 3.023 -2.499 -0.100 0.0 0.2 0.1
H 1.957 2.996 0.575 0.1 0.3 0.3
H 0.729 1.763 -1.956 -0.1 0.0 -0.1
H -1.352 0.702 -2.340 -0.2 0.0 -0.5
H -3.302 -0.399 -1.452 -114.9 -33.6 -98.7
H -1.796 -0.481 2.437 0.1 0.0 0.2
H 0.250 0.643 1.628 -0.3 -0.1 -0.2

C=C(C)CO/C=C\c1ccncc1:

Energy above the relaxed shape: 68.5 kcal/mol

26
positions, forces
C 1.085 3.436 1.765 0.4 -0.2 0.2
C 0.152 2.535 1.451 -0.2 0.3 -0.7
C -0.901 2.764 0.411 0.1 -0.7 -0.2
C 0.107 1.212 2.158 -0.8 0.6 0.8
O 0.052 0.115 1.240 1.2 -1.1 -1.4
C 1.184 -0.064 0.522 -1.7 -0.3 0.4
C 1.293 -0.929 -0.496 4.3 -1.5 -3.7
C 0.272 -1.806 -1.059 31.4 23.1 13.0
C 0.605 -2.616 -2.149 4.5 -1.9 -3.8
C -0.351 -3.452 -2.706 36.6 -25.3 -45.6
N -1.608 -3.544 -2.265 68.9 -58.8 -98.9
C -1.618 -2.746 -1.330 -341.5 -32.6 111.4
C -1.043 -1.901 -0.591 132.2 93.0 51.0
H 1.111 4.407 1.290 -0.1 -0.1 0.0
H 1.836 3.226 2.514 0.1 0.1 0.0
H -0.805 3.753 -0.031 -0.1 0.1 0.0
H -1.897 2.668 0.844 0.0 0.1 0.0
H -0.824 2.018 -0.381 -0.1 0.5 0.3
H 0.965 1.096 2.823 0.1 -0.2 0.0
H -0.806 1.120 2.744 -0.1 0.0 0.0
H 2.031 0.544 0.821 -0.2 -0.1 0.1
H 2.269 -0.974 -0.958 1.1 0.7 0.4
H 1.606 -2.594 -2.560 -1.0 -0.3 0.0
H -0.095 -4.081 -3.550 4.4 0.5 -1.3
H -2.944 -2.850 -0.868 70.6 11.8 -17.3
H -1.376 -1.313 0.248 -10.0 -7.8 -4.8

O=C1N[C@H](O)[C@H]1C(F)F:

Energy above the relaxed shape: 51.5 kcal/mol

14
positions, forces
O -0.587 -0.236 2.550 59.5 2.2 -151.8
C -0.049 -0.265 1.313 -56.7 -46.5 203.7
N 0.742 -1.226 0.754 5.2 -23.9 11.1
C 0.793 -0.558 -0.536 -88.4 -22.1 -38.6
O 1.967 -0.247 -1.060 -135.7 -77.3 -221.8
C -0.042 0.571 0.157 -14.1 80.7 -76.2
C -1.504 0.939 -0.465 87.5 -55.7 21.9
F -2.087 -0.311 -0.534 -10.1 29.5 -17.2
F -1.376 1.536 -1.677 -11.7 -16.0 19.3
H 0.911 -2.209 1.045 -4.5 28.7 -7.4
H 0.202 -1.065 -1.393 17.9 13.5 37.5
H 2.486 -0.019 -0.476 195.4 87.8 212.1
H 0.573 1.512 0.232 -16.1 -18.8 2.5
H -1.968 1.538 0.270 -28.2 17.8 4.7

COc1ccc(C[C@H](Br)CN)cc1:

Energy above the relaxed shape: 8.2 kcal/mol

27
positions, forces
C -1.411 -1.696 3.922 26.9 10.1 -31.0
O -0.975 -0.356 3.573 -5.5 -29.2 18.9
C -0.806 -0.086 2.259 4.2 12.1 6.5
C -0.383 1.219 2.003 -1.6 8.9 36.4
C -0.215 1.674 0.736 5.6 7.9 -36.3
C -0.433 0.825 -0.364 -11.2 -21.0 2.7
C -0.233 1.245 -1.803 14.2 49.0 32.2
C 1.261 1.187 -2.143 3.6 32.6 11.1
Br 1.483 2.011 -3.922 2.0 -1.1 -2.6
C 1.829 -0.201 -2.163 -0.8 -0.5 27.4
N 1.089 -1.070 -3.034 -15.0 -17.4 37.3
C -0.858 -0.485 -0.079 11.1 21.4 -16.5
C -1.025 -0.945 1.201 -10.6 -24.2 24.6
H -2.348 -1.893 3.454 -21.5 -1.8 -3.7
H -0.714 -2.459 3.529 -0.8 9.7 7.2
H -1.480 -1.767 4.984 0.3 4.7 13.2
H -0.221 1.893 2.858 -2.7 -10.8 -10.1
H 0.081 2.712 0.577 -0.6 -5.7 -0.7
H -0.577 2.326 -1.870 7.8 -30.6 -7.3
H -0.759 0.609 -2.469 -13.4 -8.8 -13.3
H 1.871 1.882 -1.482 -18.6 -23.8 -15.9
H 2.880 -0.136 -2.377 15.4 0.4 -4.6
H 1.738 -0.582 -1.122 0.5 3.2 -13.0
H 1.226 -0.845 -3.964 6.3 18.4 -49.7
H 1.426 -2.007 -2.939 1.3 -12.0 4.4
H -1.048 -1.175 -0.872 -0.4 -3.9 -13.3
H -1.350 -1.978 1.382 3.2 12.3 -4.0

Cc1ccc([C@H]2C[C@@H]2c2ccc(F)cc2)cc1:

Energy above the relaxed shape: 18.2 kcal/mol

32
positions, forces
C -4.102 -3.645 -0.368 -10.3 59.9 4.2
C -2.857 -2.785 -0.379 -7.6 16.2 -21.8
C -2.761 -1.690 -1.240 -4.2 0.7 10.7
C -1.602 -0.903 -1.225 -45.1 47.9 -69.4
C -0.533 -1.181 -0.490 86.9 -37.6 61.6
C 0.785 -0.393 -0.490 -71.8 21.1 -37.4
C 1.223 0.334 -1.742 -56.7 -0.7 8.4
C 0.671 1.136 -0.563 -2.8 -11.8 -10.5
C 1.580 1.961 0.278 -52.6 16.3 -15.5
C 1.037 3.090 0.886 -37.5 16.1 11.6
C 1.790 3.917 1.711 21.8 -6.2 3.8
C 3.136 3.598 1.886 16.9 -27.8 -23.2
F 3.930 4.377 2.639 -4.8 2.3 3.4
C 3.745 2.479 1.243 -93.1 40.0 4.4
C 2.895 1.701 0.442 59.6 -17.2 10.7
C -0.564 -2.339 0.369 -39.2 38.6 -35.1
C -1.754 -3.056 0.418 20.5 -29.8 17.3
H -3.927 -4.550 -0.851 3.0 -36.1 -20.3
H -4.376 -3.828 0.652 -7.2 -5.8 11.5
H -4.940 -3.076 -0.863 18.6 -18.0 10.4
H -3.612 -1.409 -1.869 8.9 -2.8 3.9
H -1.540 -0.008 -1.923 -6.7 -26.4 20.0
H 1.505 -0.757 0.157 31.3 -15.3 24.4
H 2.251 0.402 -1.893 32.9 3.0 -11.9
H 0.547 0.244 -2.628 21.1 1.0 19.6
H -0.363 1.528 -0.691 22.1 -7.8 4.9
H -0.064 3.328 0.781 33.1 -9.1 -0.6
H 1.394 4.771 2.241 -3.4 0.1 -3.2
H 4.729 2.255 1.391 54.6 -11.1 7.2
H 3.340 0.827 -0.027 -1.8 2.0 -0.5
H 0.284 -2.537 0.968 13.5 -10.9 12.9
H -1.796 -3.955 1.045 0.0 9.3 -1.4

C=C(C)CC(=O)C(=O)CC(=O)OC:

Energy above the relaxed shape: 9.6 kcal/mol

25
positions, forces
C -2.358 1.986 0.163 20.8 22.1 -53.8
C -2.140 0.855 -0.529 7.1 16.2 27.7
C -2.544 -0.440 0.029 -25.3 -23.0 20.7
C -1.343 0.803 -1.807 -19.7 26.9 -14.0
C 0.016 0.251 -1.561 -2.2 -52.1 -16.1
O 0.351 -0.909 -1.836 -8.3 39.7 9.7
C 1.046 1.175 -0.953 17.5 -75.9 6.0
O 0.966 2.338 -1.047 -4.3 72.9 -3.6
C 2.235 0.441 -0.341 -4.8 7.3 3.6
C 1.785 -0.497 0.721 -53.3 -19.4 42.3
O 0.669 -0.471 1.257 38.2 8.4 -25.7
O 2.689 -1.402 1.095 21.6 29.3 -38.5
C 2.324 -2.297 2.091 18.2 -32.4 21.2
H -2.920 2.039 1.055 -8.9 -3.5 18.3
H -2.017 2.941 -0.300 -6.7 -16.9 14.8
H -1.712 -1.098 0.231 11.1 -2.2 -0.4
H -3.108 -0.364 0.990 9.3 4.4 -18.3
H -3.175 -0.974 -0.677 -4.1 -2.9 -2.6
H -1.910 0.208 -2.542 12.7 1.3 4.7
H -1.242 1.845 -2.182 0.3 -15.6 3.4
H 2.802 -0.105 -1.074 2.6 -3.8 -9.6
H 2.872 1.192 0.090 8.3 6.6 6.1
H 3.248 -2.944 2.238 -32.3 15.8 -3.2
H 2.103 -1.758 3.006 -2.7 -2.3 3.2
H 1.452 -2.875 1.776 4.7 -0.9 4.2